**Electron affinities of radicals (computed, gas phase, 298.15 K, machine-learned potential, ±3 kJ/mol)**

| radical | anion | electron affinity (kJ/mol) |
| --- | --- | --- |
| [CH2]C(=O)NCC(=O)C(C=O)C(C)C1CCC1 | [CH2-]C(=O)NCC(=O)C(C=O)C(C)C1CCC1 | 209.6 |
| CC(=O)N[CH]C(=O)C(C=O)C(C)C1CCC1 | CC(=O)N[CH-]C(=O)C(C=O)C(C)C1CCC1 | 218.4 |
| CC(=O)NCC(=O)[C](C=O)C(C)C1CCC1 | CC(=O)NCC(=O)[C-](C=O)C(C)C1CCC1 | 320.1 |
| CC(=O)[N]CC(=O)C(C=O)C(C)C1CCC1 | CC(=O)[N-]CC(=O)C(C=O)C(C)C1CCC1 | 326.8 |